Bonds broken and formed, calculated (isolated molecules, 298.15 K, bond dissociation enthalpies in kJ/mol, ±2 kJ/mol)

CC(=O)C=CC(O)Cc1ccccc1 + hydrogen chloride (Cl) -> CC(=O)C=CC(O)Cl + toluene (Cc1ccccc1): ΔH 29.0 kJ/mol
  broken: C-C in CC(=O)C=CC(O)Cc1ccccc1 239.2, Cl-H in hydrogen chloride (Cl) 431.1
  formed: C-Cl in CC(=O)C=CC(O)Cl 266.6, C-H in toluene (Cc1ccccc1) 374.7

CC(=O)OCSCN(C)C + hydrogen chloride (Cl) -> CN(C)CSCOC(=O)CCl + hydrogen ([H][H]): ΔH 89.5 kJ/mol
  broken: C-H in CC(=O)OCSCN(C)C 414.5, Cl-H in hydrogen chloride (Cl) 431.1
  formed: C-Cl in CN(C)CSCOC(=O)CCl 320.7, H-H in hydrogen ([H][H]) 435.4